Relaxed molecules, calculated positions (Å). Atoms in the order of the SMILES, hydrogens last

C=CC[C@H]1C(=O)NC(=O)[C@@H]1CCl

Bonds of each atom but hydrogen, with their lengths:
C1: C2 1.330, H13 1.083, H14 1.081
C2: C1 1.330, C3 1.496, H15 1.087
C3: C2 1.496, C4 1.528, H16 1.091, H17 1.093
C4: C3 1.528, C5 1.520, C10 1.531, H18 1.093
C5: C4 1.520, O6 1.203, N7 1.384
O6: C5 1.203
N7: C5 1.384, C8 1.380, H19 1.009
C8: N7 1.380, O9 1.204, C10 1.523
O9: C8 1.204
C10: C4 1.531, C8 1.523, C11 1.515, H20 1.095
C11: C10 1.515, Cl12 1.787, H21 1.086, H22 1.085
Cl12: C11 1.787

Double bonds: C1=C2, C5=O6, C8=O9

Angles: C1–C2–C3 124°, C2–C3–C4 111°, C3–C4–C5 111°, C3–C4–C10 115°, C5–C4–C10 105°, C4–C5–O6 127°, C4–C5–N7 108°, O6–C5–N7 125°, C5–N7–C8 115°, N7–C8–O9 126°, N7–C8–C10 107°, O9–C8–C10 127°, C4–C10–C8 105°, C4–C10–C11 117°, C8–C10–C11 111°, C10–C11–Cl12 111°

Positions:
C1 2.058 -0.516 -2.176
C2 0.997 -1.137 -1.668
C3 0.795 -1.407 -0.211
C4 -0.407 -0.639 0.338
C5 -0.657 -0.978 1.798
O6 -0.727 -2.074 2.290
N7 -0.792 0.214 2.489
C8 -0.622 1.346 1.718
O9 -0.722 2.482 2.104
C10 -0.265 0.885 0.311
C11 -1.082 1.626 -0.727
Cl12 -2.825 1.270 -0.556
H13 2.869 -0.183 -1.540
H14 2.156 -0.335 -3.237
H15 0.202 -1.463 -2.333
H16 0.623 -2.470 -0.035
H17 1.693 -1.126 0.345
H18 -1.308 -0.940 -0.203
H19 -1.007 0.252 3.474
H20 0.781 1.162 0.145
H21 -0.969 2.698 -0.598
H22 -0.792 1.334 -1.731

N#CC(=O)CC(=O)[SiH3]

Bonds of each atom but hydrogen, with their lengths:
N1: C2 1.157
C2: N1 1.157, C3 1.477
C3: C2 1.477, O4 1.206, C5 1.501
O4: C3 1.206
C5: C3 1.501, C6 1.525, H9 1.095, H10 1.092
C6: C5 1.525, O7 1.214, Si8 1.923
O7: C6 1.214
Si8: C6 1.923, H11 1.471, H12 1.469, H13 1.475

Double bonds: C3=O4, C6=O7
Triple bond: N1#C2

Angles: N1–C2–C3 178°, C2–C3–O4 120°, C2–C3–C5 115°, O4–C3–C5 125°, C3–C5–C6 112°, C5–C6–O7 119°, C5–C6–Si8 122°, O7–C6–Si8 119°

Positions:
N1 0.787 -0.237 3.849
C2 0.367 -0.229 2.771
C3 -0.120 -0.213 1.377
O4 -1.300 -0.113 1.148
C5 0.947 -0.321 0.327
C6 0.369 -0.482 -1.075
O7 0.800 -1.364 -1.790
Si8 -1.012 0.674 -1.748
H9 1.543 0.597 0.371
H10 1.617 -1.152 0.555
H11 -0.624 1.002 -3.129
H12 -2.282 -0.063 -1.724
H13 -1.092 1.900 -0.932

CS(=O)(=O)/C=C/OCc1ccco1

Bonds of each atom but hydrogen, with their lengths:
C1: S2 1.768, H14 1.086, H15 1.087, H16 1.087
S2: C1 1.768, O3 1.433, O4 1.435, C5 1.740
O3: S2 1.433
O4: S2 1.435
C5: S2 1.740, C6 1.338, H17 1.078
C6: C5 1.338, O7 1.339, H18 1.081
O7: C6 1.339, C8 1.430
C8: O7 1.430, C9 1.489, H19 1.086, H20 1.090
C9: C8 1.489, C10 1.357, O13 1.364
C10: C9 1.357, C11 1.431, H21 1.076
C11: C10 1.431, C12 1.355, H22 1.075
C12: C11 1.355, O13 1.359, H23 1.075
O13: C9 1.364, C12 1.359

Double bonds: S2=O3, S2=O4, C5=C6
Aromatic bonds: C9:C10, C9:O13, C10:C11, C11:C12, C12:O13

Angles: C1–S2–O3 107°, C1–S2–O4 108°, C1–S2–C5 104°, O3–S2–O4 120°, O3–S2–C5 108°, O4–S2–C5 109°, S2–C5–C6 118°, C5–C6–O7 128°, C6–O7–C8 117°, O7–C8–C9 113°, C8–C9–C10 133°, C8–C9–O13 117°, C10–C9–O13 110°, C9–C10–C11 106°, C10–C11–C12 106°, C11–C12–O13 111°, C9–O13–C12 107°

Positions:
C1 2.515 0.869 1.558
S2 2.834 -0.140 0.142
O3 3.554 0.665 -0.800
O4 3.386 -1.380 0.607
C5 1.250 -0.443 -0.510
C6 0.756 -1.683 -0.412
O7 -0.406 -2.142 -0.895
C8 -1.234 -1.212 -1.599
C9 -1.833 -0.181 -0.708
C10 -2.624 -0.250 0.392
C11 -2.841 1.099 0.816
C12 -2.170 1.881 -0.064
O13 -1.545 1.120 -1.000
H14 1.958 0.290 2.288
H15 3.488 1.155 1.950
H16 1.960 1.750 1.246
H17 0.772 0.393 -0.995
H18 1.317 -2.459 0.090
H19 -2.003 -1.834 -2.048
H20 -0.663 -0.725 -2.389
H21 -3.001 -1.151 0.844
H22 -3.424 1.437 1.654
H23 -2.050 2.944 -0.166

N[C@H]1C(=O)N[C@H]1c1ccc([N+](=O)[O-])cc1

Bonds of each atom but hydrogen, with their lengths:
N1: C2 1.433, H16 1.009, H17 1.011
C2: N1 1.433, C3 1.550, C6 1.573, H18 1.088
C3: C2 1.550, O4 1.202, N5 1.371
O4: C3 1.202
N5: C3 1.371, C6 1.458, H19 1.007
C6: C2 1.573, N5 1.458, C7 1.500, H20 1.090
C7: C6 1.500, C8 1.393, C15 1.396
C8: C7 1.393, C9 1.389, H21 1.082
C9: C8 1.389, C10 1.385, H22 1.078
C10: C9 1.385, N11 1.468, C14 1.387
N11: C10 1.468, O12 1.221, O13 1.223
O12: N11 1.221
O13: N11 1.223
C14: C10 1.387, C15 1.387, H23 1.078
C15: C7 1.396, C14 1.387, H24 1.081

Double bonds: C3=O4, N11=O12
Aromatic bonds: C7:C8, C7:C15, C8:C9, C9:C10, C10:C14, C14:C15

Angles: N1–C2–C3 122°, N1–C2–C6 117°, C3–C2–C6 85°, C2–C3–O4 136°, C2–C3–N5 91°, O4–C3–N5 133°, C3–N5–C6 97°, C2–C6–N5 87°, C2–C6–C7 115°, N5–C6–C7 116°, C6–C7–C8 122°, C6–C7–C15 119°, C8–C7–C15 119°, C7–C8–C9 121°, C8–C9–C10 118°, C9–C10–N11 119°, C9–C10–C14 122°, N11–C10–C14 119°, C10–N11–O12 118°, C10–N11–O13 118°, O12–N11–O13 125°, C10–C14–C15 118°, C7–C15–C14 121°

Positions:
N1 -1.828 -1.750 -0.322
C2 -1.104 -2.128 0.856
C3 0.130 -3.063 0.792
O4 0.362 -4.160 0.360
N5 0.902 -2.125 1.428
C6 -0.107 -1.073 1.463
C7 0.156 0.122 0.595
C8 1.052 0.068 -0.470
C9 1.237 1.169 -1.297
C10 0.512 2.320 -1.037
N11 0.706 3.490 -1.903
O12 1.480 3.377 -2.841
O13 0.079 4.504 -1.632
C14 -0.387 2.408 0.015
C15 -0.559 1.298 0.828
H16 -2.463 -2.485 -0.596
H17 -1.208 -1.574 -1.101
H18 -1.802 -2.481 1.612
H19 1.862 -2.141 1.731
H20 -0.374 -0.755 2.471
H21 1.615 -0.837 -0.655
H22 1.926 1.148 -2.126
H23 -0.929 3.325 0.181
H24 -1.257 1.344 1.652

O=C(/C=C/[C@H](O)F)[C@H]1CO1

Bonds of each atom but hydrogen, with their lengths:
O1: C2 1.215
C2: O1 1.215, C3 1.486, C8 1.495
C3: C2 1.486, C4 1.333, H11 1.080
C4: C3 1.333, C5 1.496, H12 1.084
C5: C4 1.496, O6 1.380, F7 1.382, H13 1.088
O6: C5 1.380, H14 0.962
F7: C5 1.382
C8: C2 1.495, C9 1.469, O10 1.428, H15 1.082
C9: C8 1.469, O10 1.419, H16 1.083, H17 1.083
O10: C8 1.428, C9 1.419

Double bonds: O1=C2, C3=C4

Angles: O1–C2–C3 123°, O1–C2–C8 119°, C3–C2–C8 117°, C2–C3–C4 120°, C3–C4–C5 124°, C4–C5–O6 112°, C4–C5–F7 109°, O6–C5–F7 110°, C2–C8–C9 120°, C2–C8–O10 117°, C9–C8–O10 59°, C8–C9–O10 59°, C8–O10–C9 62°

Positions:
O1 0.714 -0.875 -2.088
C2 -0.147 -0.600 -1.276
C3 0.071 0.342 -0.148
C4 1.264 0.913 0.020
C5 1.596 1.853 1.135
O6 2.665 1.411 1.888
F7 0.488 2.016 1.945
C8 -1.491 -1.245 -1.383
C9 -2.134 -1.795 -0.182
O10 -2.584 -0.576 -0.752
H11 -0.757 0.566 0.509
H12 2.069 0.691 -0.671
H13 1.867 2.840 0.766
H14 2.525 0.484 2.103
H15 -1.703 -1.689 -2.347
H16 -1.639 -1.700 0.777
H17 -2.804 -2.638 -0.296

C=CCCC(=O)NCCF

Bonds of each atom but hydrogen, with their lengths:
C1: C2 1.333, H11 1.080, H12 1.082
C2: C1 1.333, C3 1.497, H13 1.085
C3: C2 1.497, C4 1.531, H14 1.089, H15 1.091
C4: C3 1.531, C5 1.513, H16 1.089, H17 1.092
C5: C4 1.513, O6 1.219, N7 1.361
O6: C5 1.219
N7: C5 1.361, C8 1.446, H18 1.004
C8: N7 1.446, C9 1.508, H19 1.089, H20 1.089
C9: C8 1.508, F10 1.392, H21 1.088, H22 1.090
F10: C9 1.392

Double bonds: C1=C2, C5=O6

Angles: C1–C2–C3 124°, C2–C3–C4 112°, C3–C4–C5 110°, C4–C5–O6 122°, C4–C5–N7 116°, O6–C5–N7 122°, C5–N7–C8 120°, N7–C8–C9 112°, C8–C9–F10 109°

Positions:
C1 -1.198 -1.307 -1.759
C2 -1.410 0.005 -1.652
C3 -0.414 1.048 -2.055
C4 0.158 1.779 -0.837
C5 0.939 0.807 0.020
O6 1.860 0.149 -0.432
N7 0.551 0.717 1.321
C8 1.086 -0.321 2.173
C9 0.326 -1.615 2.025
F10 -0.988 -1.416 2.440
H11 -1.935 -2.025 -1.430
H12 -0.276 -1.687 -2.178
H13 -2.338 0.358 -1.215
H14 0.409 0.586 -2.598
H15 -0.884 1.780 -2.714
H16 0.848 2.557 -1.162
H17 -0.639 2.256 -0.262
H18 -0.326 1.130 1.581
H19 1.049 0.014 3.209
H20 2.125 -0.484 1.890
H21 0.301 -1.932 0.984
H22 0.755 -2.398 2.650